## Isomers (computed, gas phase, 298.15 K, machine-learned potential, ±0.2 kcal/mol)

### C17H25NO

| isomer | relative enthalpy (kcal/mol) |
| --- | --- |
| OC[C@@H](CC[C@H]1CCCC[C@@H]2C[C@@H]12)c1cccnc1 | 12.6 |
| OC[C@@H](CC[C@@H]1CCCC[C@@H]2C[C@@H]12)c1cccnc1 | 11.9 |
| OC[C@@H](CC[C@H]1CCCC[C@@H]2C[C@H]12)c1cccnc1 | 0.7 |
| OC[C@@H](CC[C@@H]1CCCC[C@H]2C[C@@H]12)c1cccnc1 | 0.0 |

### C14H13ClO

| isomer | relative enthalpy (kcal/mol) |
| --- | --- |
| C#CCC(=C)CO/C=C/c1ccc(Cl)cc1 | 0.8 |
| C#CCC(=C)CO/C=C\c1ccc(Cl)cc1 | 0.0 |

### C10H12O2

| isomer | relative enthalpy (kcal/mol) |
| --- | --- |
| C#CC[C@@H](O)/C=C\C(=O)C(=C)C | 0.3 |
| C#CC[C@@H](O)/C=C/C(=O)C(=C)C | 0.0 |

### C6H8FNOS

| isomer | relative enthalpy (kcal/mol) |
| --- | --- |
| CO[C@@]1(SCC#N)C[C@H]1F | 1.1 |
| CO[C@@]1(SCC#N)C[C@@H]1F | 0.0 |

### C10H21N

| isomer | relative enthalpy (kcal/mol) |
| --- | --- |
| CC(C)[C@@H]1CCC[C@@H]1N(C)C | 2.1 |
| CC(C)[C@@H]1CCC[C@H]1N(C)C | 0.0 |

### C7H11NO2

| isomer | relative enthalpy (kcal/mol) |
| --- | --- |
| CC(=O)C[C@@H](C=O)/C=C/N | 2.2 |
| CC(=O)C[C@@H](C=O)/C=C\N | 0.0 |